**Proton affinities, computed (isolated molecules, 298.15 K, from a machine-learned potential, ±2 kJ/mol)**

O=C1CC(CO)CN1F:

ion formed: atom, proton affinity (kJ/mol)
OCC1CC(=[OH+])N(F)C1: O, 878
O=C1CC(C[OH2+])CN1F: O, 756

O=C1CC(CO)CN1S:

OCC1CC(=[OH+])N(S)C1: O, 918
O=C1CC(C[OH2+])CN1S: O, 787

O=C1CC(Cl)CN1O:

ON1CC(Cl)CC1=[OH+]: O, 865